Conformers, calculated (gas phase, atoms numbered as in the SMILES, hydrogens last, from a machine-learned potential, ±0.4 kJ/mol):

FC(F)c1c(CSc2nnsn2)cnc2ccnnc12

conformer: shape, relative energy (kJ/mol)
1: F1-C2-C4-C5 65°; C4-C5-C6-S7 87°; C5-C6-S7-C8 90°; C6-S7-C8-N9 3°, 0.00
2: F1-C2-C4-C5 64°; C4-C5-C6-S7 103°; C5-C6-S7-C8 174°; C6-S7-C8-N9 179°, 3.37
3: F1-C2-C4-C5 64°; C4-C5-C6-S7 -149°; C5-C6-S7-C8 67°; C6-S7-C8-N9 180°, 3.92

C=C(C)C(=C)CO/C=C/c1ccc(OC)cc1

1: C1-C2-C4-C5 180°; C2-C4-C6-O7 179°; C4-C6-O7-C8 -178°; C6-O7-C8-C9 -1°; C8-C9-C10-C11 -26°, 0.00
2: C1-C2-C4-C5 -179°; C2-C4-C6-O7 69°; C4-C6-O7-C8 -179°; C6-O7-C8-C9 1°; C8-C9-C10-C11 25°, 0.80
3: C1-C2-C4-C5 179°; C2-C4-C6-O7 -176°; C4-C6-O7-C8 83°; C6-O7-C8-C9 -8°; C8-C9-C10-C11 152°, 0.98
4: C1-C2-C4-C5 -173°; C2-C4-C6-O7 54°; C4-C6-O7-C8 74°; C6-O7-C8-C9 0°; C8-C9-C10-C11 153°, 4.02
5: C1-C2-C4-C5 -178°; C2-C4-C6-O7 178°; C4-C6-O7-C8 177°; C6-O7-C8-C9 153°; C8-C9-C10-C11 -20°, 7.08

C=C(C)C(=C)CO/C=C\c1ccc(OC)cc1

1: C1-C2-C4-C5 -180°; C2-C4-C6-O7 62°; C4-C6-O7-C8 66°; C6-O7-C8-C9 -167°; C8-C9-C10-C11 173°, 0.00
2: C1-C2-C4-C5 -178°; C2-C4-C6-O7 -68°; C4-C6-O7-C8 172°; C6-O7-C8-C9 -179°; C8-C9-C10-C11 0°, 2.26
3: C1-C2-C4-C5 180°; C2-C4-C6-O7 178°; C4-C6-O7-C8 167°; C6-O7-C8-C9 171°; C8-C9-C10-C11 -9°, 2.53
4: C1-C2-C4-C5 179°; C2-C4-C6-O7 -175°; C4-C6-O7-C8 -172°; C6-O7-C8-C9 -165°; C8-C9-C10-C11 -180°, 2.59
5: C1-C2-C4-C5 179°; C2-C4-C6-O7 -178°; C4-C6-O7-C8 -167°; C6-O7-C8-C9 -172°; C8-C9-C10-C11 -171°, 2.64

OCC[C@H]1CC[C@@H]([SiH3])CC1

1: H11-O1-C2-C3 176°; O1-C2-C3-C4 56°; C2-C3-C4-C5 60°; C3 on C4 axial; Si8 on C7 equatorial, 0.00
2: H11-O1-C2-C3 65°; O1-C2-C3-C4 -61°; C2-C3-C4-C5 176°; C3 on C4 equatorial; Si8 on C7 axial, 0.34
3: H11-O1-C2-C3 62°; O1-C2-C3-C4 56°; C2-C3-C4-C5 61°; C3 on C4 axial; Si8 on C7 equatorial, 0.87
4: H11-O1-C2-C3 59°; O1-C2-C3-C4 -177°; C2-C3-C4-C5 173°; C3 on C4 equatorial; Si8 on C7 axial, 1.26
5: H11-O1-C2-C3 -64°; O1-C2-C3-C4 -77°; C2-C3-C4-C5 61°; C3 on C4 axial; Si8 on C7 equatorial, 4.15